Computed positions (Å) and forces (eV/Å, ±0.009), one bond to hydrogen stretched or pressed. Atoms in the order of the SMILES, hydrogens last

| molecule | bond | relaxed length (Å) | length (Å) | force on H, away from its neighbour (eV/Å) | energy above the relaxed shape (eV) |
| --- | --- | --- | --- | --- | --- |
| N#CCCC(=O)c1ccc(F)cc1 | C3–H15 | 1.09 | 1.20 | -2.65 | 0.16 |
| CSC(=N)Cc1ccc(C#N)cc1 | C5–H19 | 1.10 | 1.32 | -3.88 | 0.52 |
| O=C[C@@H]1CC=CCC1 | C7–H16 | 1.09 | 1.30 | -3.84 | 0.52 |
| N#Cc1ccc(CN(C=O)CCl)cc1 | C13–H22 | 1.08 | 1.00 | 3.93 | 0.16 |

N#CCCC(=O)c1ccc(F)cc1

Positions:
N1 -1.44 -2.31 -4.45
C2 -1.69 -1.68 -3.51
C3 -1.98 -0.89 -2.31
C4 -0.72 -0.70 -1.48
C5 -1.01 0.12 -0.23
O6 -2.13 0.53 -0.02
C7 0.11 0.40 0.71
C8 1.40 -0.07 0.48
C9 2.42 0.21 1.39
C10 2.11 0.96 2.51
F11 3.09 1.24 3.39
C12 0.84 1.44 2.76
C13 -0.16 1.16 1.85
H14 -2.75 -1.39 -1.73
H15 -2.43 0.17 -2.64
H16 -0.31 -1.66 -1.18
H17 0.05 -0.20 -2.06
H18 1.64 -0.65 -0.39
H19 3.43 -0.14 1.24
H20 0.65 2.03 3.65
H21 -1.17 1.51 2.01

Forces:
N1 0.00 0.00 0.01
C2 -0.03 0.10 0.01
C3 -0.85 2.10 -0.69
C4 -0.06 0.07 -0.04
C5 0.00 0.02 0.02
O6 0.01 0.00 0.01
C7 0.00 0.01 0.00
C8 -0.01 0.00 0.01
C9 0.00 0.02 0.03
C10 -0.01 -0.01 -0.01
F11 0.00 0.00 -0.01
C12 0.02 0.00 0.01
C13 -0.01 0.00 -0.01
H14 -0.05 0.09 -0.02
H15 0.98 -2.36 0.72
H16 -0.02 -0.01 -0.01
H17 0.01 0.00 0.00
H18 0.00 -0.01 -0.02
H19 0.00 0.00 0.00
H20 0.00 0.00 0.00
H21 0.00 -0.01 0.00

CSC(=N)Cc1ccc(C#N)cc1

Positions:
C1 -3.26 2.95 -0.97
S2 -2.05 2.93 0.36
C3 -1.19 1.46 -0.04
N4 -1.52 0.76 -1.05
C5 -0.06 1.17 0.95
C6 0.68 -0.10 0.65
C7 1.75 -0.10 -0.24
C8 2.41 -1.28 -0.55
C9 2.01 -2.48 0.04
C10 2.69 -3.70 -0.27
N11 3.24 -4.68 -0.51
C12 0.94 -2.49 0.94
C13 0.28 -1.30 1.24
H14 -3.88 2.06 -0.93
H15 -2.76 3.00 -1.93
H16 -3.87 3.84 -0.81
H17 -0.91 -0.06 -1.13
H18 -0.50 1.14 1.95
H19 0.76 2.20 0.93
H20 2.06 0.83 -0.70
H21 3.24 -1.28 -1.24
H22 0.63 -3.41 1.40
H23 -0.55 -1.31 1.93

Forces:
C1 0.01 0.02 0.01
S2 -0.01 0.00 -0.02
C3 0.15 0.19 0.01
N4 0.01 -0.03 0.04
C5 2.07 2.53 -0.09
C6 0.14 0.15 -0.04
C7 0.00 -0.03 -0.03
C8 0.00 0.02 -0.01
C9 -0.01 -0.03 0.01
C10 -0.01 0.03 0.01
N11 0.01 -0.02 -0.01
C12 0.02 0.03 -0.03
C13 -0.03 0.03 0.05
H14 -0.02 -0.02 -0.01
H15 0.00 0.00 0.01
H16 0.01 -0.01 0.00
H17 0.01 0.00 -0.01
H18 0.13 0.16 -0.01
H19 -2.45 -3.01 0.07
H20 0.00 0.00 0.02
H21 -0.01 0.00 0.01
H22 -0.01 -0.01 0.01
H23 0.01 0.00 -0.01

O=C[C@@H]1CC=CCC1

Positions:
O1 3.05 0.79 0.17
C2 2.32 0.03 -0.42
C3 0.82 0.12 -0.46
C4 0.28 1.33 0.28
C5 -1.20 1.25 0.46
C6 -1.91 0.14 0.26
C7 -1.30 -1.18 -0.12
C8 0.21 -1.17 0.10
H9 2.75 -0.83 -0.98
H10 0.54 0.18 -1.52
H11 0.78 1.41 1.26
H12 0.55 2.24 -0.25
H13 -1.72 2.16 0.76
H14 -2.99 0.17 0.39
H15 -1.52 -1.39 -1.17
H16 -1.85 -2.14 0.57
H17 0.42 -1.22 1.17
H18 0.67 -2.05 -0.37

Forces:
O1 -0.01 0.01 0.00
C2 0.00 -0.03 0.00
C3 -0.03 0.03 -0.05
C4 0.00 0.03 0.03
C5 0.07 -0.02 0.00
C6 -0.13 -0.21 0.08
C7 -1.31 -2.31 1.80
C8 -0.11 -0.17 0.10
H9 0.00 0.00 0.00
H10 0.00 0.01 0.00
H11 -0.01 -0.01 -0.01
H12 0.00 0.00 -0.01
H13 -0.01 0.00 -0.01
H14 0.02 0.00 -0.01
H15 -0.10 -0.17 0.11
H16 1.60 2.82 -2.06
H17 0.01 0.01 0.01
H18 0.00 0.00 0.00

N#Cc1ccc(CN(C=O)CCl)cc1

Positions:
N1 4.34 -1.32 3.01
C2 3.44 -0.90 2.41
C3 2.33 -0.39 1.67
C4 2.55 0.30 0.48
C5 1.46 0.80 -0.23
C6 0.16 0.61 0.23
C7 -1.02 1.14 -0.54
N8 -1.81 0.05 -1.11
C9 -3.07 -0.20 -0.64
O10 -3.57 0.35 0.31
C11 -1.30 -0.63 -2.24
Cl12 -1.36 0.36 -3.75
C13 -0.05 -0.09 1.42
C14 1.02 -0.59 2.14
H15 3.55 0.45 0.13
H16 1.63 1.35 -1.15
H17 -0.69 1.79 -1.35
H18 -1.69 1.69 0.11
H19 -3.57 -0.99 -1.22
H20 -0.26 -0.89 -2.10
H21 -1.89 -1.52 -2.44
H22 -0.98 -0.22 1.75
H23 0.87 -1.13 3.06

Forces:
N1 0.06 -0.03 0.04
C2 -0.08 0.03 -0.05
C3 0.00 -0.03 0.04
C4 -0.02 0.01 0.01
C5 -0.01 0.00 -0.01
C6 0.08 -0.01 0.02
C7 0.03 -0.03 -0.01
N8 0.01 0.02 0.00
C9 -0.02 -0.01 0.01
O10 0.00 0.01 0.00
C11 0.00 0.00 0.01
Cl12 0.00 0.00 -0.01
C13 3.54 0.52 -1.28
C14 0.06 0.03 -0.06
H15 0.01 0.00 -0.01
H16 0.01 0.01 -0.02
H17 0.00 0.01 -0.01
H18 -0.02 0.01 0.00
H19 0.00 -0.01 0.00
H20 0.01 0.00 0.00
H21 0.00 0.00 0.00
H22 -3.66 -0.53 1.32
H23 0.00 0.00 0.01